# Computed enthalpies of homolysis of CC(=S)OCOC(F)(F)F (isolated molecules, 298.15 K, ±0.5 kcal/mol)

{"bond": "C-C", "radicals_formed": "methyl radical, [CH3] + FC(F)(F)OCO[C]=S", "enthalpy_of_homolysis_kcal_per_mol": 91.7}
{"bond": "C-O", "radicals_formed": "C[C]=S + [O]COC(F)(F)F", "enthalpy_of_homolysis_kcal_per_mol": 91.2}
{"bond": "C-O", "radicals_formed": "CC([O])=S + [CH2]OC(F)(F)F", "enthalpy_of_homolysis_kcal_per_mol": 64.7}
{"bond": "C-O", "radicals_formed": "[CH2]OC(C)=S + [O]C(F)(F)F", "enthalpy_of_homolysis_kcal_per_mol": 97.8}
{"bond": "C-O", "radicals_formed": "CC(=S)OC[O] + F[C](F)F", "enthalpy_of_homolysis_kcal_per_mol": 96.0}
{"bond": "C-F", "radicals_formed": "CC(=S)OCO[C](F)F + fluorine atom, [F]", "enthalpy_of_homolysis_kcal_per_mol": 127.8}
{"bond": "C-H", "radicals_formed": "[CH2]C(=S)OCOC(F)(F)F + hydrogen atom, [H]", "enthalpy_of_homolysis_kcal_per_mol": 90.4}
{"bond": "C-H", "radicals_formed": "CC(=S)O[CH]OC(F)(F)F + hydrogen atom, [H]", "enthalpy_of_homolysis_kcal_per_mol": 100.8}